**Enthalpies of isomers of C10H16O2 (computed, isolated molecules, 298.15 K, from a machine-learned potential, ±0.9 kJ/mol)**

isomer: enthalpy above the lowest of these (kJ/mol)
- CC(=O)[C@H]1CCC[C@@H](C2CC2)O1: 0
- CC(=O)[C@H]1CCC[C@H](C2CC2)O1: 9